# Enthalpies of isomers of C10H16, computed (isolated molecules, 298.15 K, ±0.2 kcal/mol)

| isomer | enthalpy above the lowest of these (kcal/mol) |
| --- | --- |
| C(=C\CC1CC1)/CC1CC1 | 0.0 |
| C(=C/CC1CC1)/CC1CC1 | 1.4 |